## Conformers, calculated (gas phase, atoms numbered as in the SMILES, hydrogens last, machine-learned potential, ±0.004 eV)

### N#Cc1ccccc1C(=O)Cc1nnco1

conformer: shape | relative energy (eV)
1: C7-C8-C9-O10 -20°; C8-C9-C11-C12 -54°; C9-C11-C12-N13 -11° | 0.000
2: C7-C8-C9-O10 154°; C8-C9-C11-C12 -50°; C9-C11-C12-N13 119° | 0.046
3: C7-C8-C9-O10 -39°; C8-C9-C11-C12 -53°; C9-C11-C12-N13 100° | 0.065

### OC[C@@]12CCCO[C@@H]1[C@@H](O[C@@H]1CCCCSC1)CCC2

1: H21-O1-C2-C3 -79°; O1-C2-C3-C4 -76°; C8-C9-O10-C11 -154°; C9-O10-C11-C12 -147°; C2 on C3 equatorial; C20 on C3 axial; C9 on C8 equatorial; C2 on C3 axial; C4 on C3 equatorial; O7 on C8 axial; O10 on C9 axial; hydrogen bond O1-H···O10 2.13 Å | 0.000
2: H21-O1-C2-C3 77°; O1-C2-C3-C4 -67°; C8-C9-O10-C11 -106°; C9-O10-C11-C12 -167°; C2 on C3 equatorial; C20 on C3 axial; C9 on C8 equatorial; C2 on C3 axial; C4 on C3 equatorial; O7 on C8 axial; O10 on C9 axial | 0.112
3: H21-O1-C2-C3 87°; O1-C2-C3-C4 179°; C8-C9-O10-C11 -96°; C9-O10-C11-C12 -82°; C2 on C3 axial; C20 on C3 equatorial; C9 on C8 axial; C2 on C3 equatorial; C4 on C3 axial; O7 on C8 equatorial; O10 on C9 equatorial | 0.315
4: H21-O1-C2-C3 52°; O1-C2-C3-C4 169°; C8-C9-O10-C11 -90°; C9-O10-C11-C12 -85°; hydrogen bond O1-H···O10 1.83 Å | 0.323

### OC[C@@]12CCCO[C@H]1[C@@H](O[C@H]1CCCCSC1)CCC2

1: H21-O1-C2-C3 65°; O1-C2-C3-C4 161°; C8-C9-O10-C11 -128°; C9-O10-C11-C12 78°; C2 on C3 axial; C20 on C3 equatorial; C9 on C8 equatorial; C2 on C3 axial; C4 on C3 equatorial; O7 on C8 equatorial; O10 on C9 axial; hydrogen bond O1-H···O10 1.81 Å | 0.000
2: H21-O1-C2-C3 63°; O1-C2-C3-C4 161°; C8-C9-O10-C11 -92°; C9-O10-C11-C12 150°; C2 on C3 axial; C20 on C3 equatorial; C9 on C8 equatorial; C2 on C3 axial; C4 on C3 equatorial; O7 on C8 equatorial; O10 on C9 axial; hydrogen bond O1-H···O10 1.81 Å | 0.001
3: H21-O1-C2-C3 -60°; O1-C2-C3-C4 -73°; C8-C9-O10-C11 -145°; C9-O10-C11-C12 80°; C2 on C3 axial; C20 on C3 equatorial; C9 on C8 equatorial; C2 on C3 axial; C4 on C3 equatorial; O7 on C8 equatorial; O10 on C9 axial; hydrogen bond O1-H···O10 2.21 Å | 0.008
4: H21-O1-C2-C3 80°; O1-C2-C3-C4 49°; C8-C9-O10-C11 -134°; C9-O10-C11-C12 80°; C2 on C3 axial; C20 on C3 equatorial; C9 on C8 equatorial; C2 on C3 axial; C4 on C3 equatorial; O7 on C8 equatorial; O10 on C9 axial | 0.071
5: H21-O1-C2-C3 -78°; O1-C2-C3-C4 54°; C8-C9-O10-C11 -139°; C9-O10-C11-C12 80°; C2 on C3 axial; C20 on C3 equatorial; C9 on C8 equatorial; C2 on C3 axial; C4 on C3 equatorial; O7 on C8 equatorial; O10 on C9 axial | 0.079

### OC[C@@]12CCCO[C@H]1[C@H](O[C@@H]1CCCCSC1)CCC2

1: H21-O1-C2-C3 176°; O1-C2-C3-C4 55°; C8-C9-O10-C11 92°; C9-O10-C11-C12 -152°; C2 on C3 axial; C20 on C3 equatorial; C9 on C8 equatorial; C2 on C3 axial; C4 on C3 equatorial; O7 on C8 equatorial; O10 on C9 equatorial | 0.000
2: H21-O1-C2-C3 -38°; O1-C2-C3-C4 -64°; C8-C9-O10-C11 99°; C9-O10-C11-C12 -155°; C2 on C3 axial; C20 on C3 equatorial; C9 on C8 equatorial; C2 on C3 axial; C4 on C3 equatorial; O7 on C8 equatorial; O10 on C9 equatorial; hydrogen bond O1-H···O7 1.96 Å | 0.004
3: H21-O1-C2-C3 -75°; O1-C2-C3-C4 59°; C8-C9-O10-C11 96°; C9-O10-C11-C12 -150°; C2 on C3 axial; C20 on C3 equatorial; C9 on C8 equatorial; C2 on C3 axial; C4 on C3 equatorial; O7 on C8 equatorial; O10 on C9 equatorial | 0.033
4: H21-O1-C2-C3 169°; O1-C2-C3-C4 176°; C8-C9-O10-C11 98°; C9-O10-C11-C12 -152°; C2 on C3 axial; C20 on C3 equatorial; C9 on C8 equatorial; C2 on C3 axial; C4 on C3 equatorial; O7 on C8 equatorial; O10 on C9 equatorial | 0.097
5: H21-O1-C2-C3 -77°; O1-C2-C3-C4 58°; C8-C9-O10-C11 -59°; C9-O10-C11-C12 -125°; C2 on C3 axial; C20 on C3 equatorial; C9 on C8 equatorial; C2 on C3 axial; C4 on C3 equatorial; O7 on C8 equatorial; O10 on C9 equatorial | 0.145

### CS(=O)(=O)[C@@H]1OC[C@@H](CN)[C@H]2OC[C@@H](C#N)[C@@H]2O1

1: C1-S2-C5-O6 176°; C7-C8-C9-N10 68°; C8-C9-N10-H28 172° | 0.000
2: C1-S2-C5-O6 176°; C7-C8-C9-N10 -155°; C8-C9-N10-H28 176°; hydrogen bond N10-H···O12 2.26 Å | 0.021
3: C1-S2-C5-O6 177°; C7-C8-C9-N10 -65°; C8-C9-N10-H28 164° | 0.026
4: C1-S2-C5-O6 -57°; C7-C8-C9-N10 66°; C8-C9-N10-H28 171° | 0.044
5: C1-S2-C5-O6 176°; C7-C8-C9-N10 -57°; C8-C9-N10-H28 -55° | 0.045

### CS(=O)(=O)[C@@H]1OC[C@@H](CN)[C@H]2OC[C@H](C#N)[C@@H]2O1

1: C1-S2-C5-O6 167°; C7-C8-C9-N10 66°; C8-C9-N10-H28 -69°; hydrogen bond N10-H···O6 2.30 Å | 0.000
2: C1-S2-C5-O6 169°; C7-C8-C9-N10 -156°; C8-C9-N10-H28 -65°; hydrogen bond N10-H···O12 2.25 Å | 0.031
3: C1-S2-C5-O6 168°; C7-C8-C9-N10 -66°; C8-C9-N10-H28 -78° | 0.033
4: C1-S2-C5-O6 167°; C7-C8-C9-N10 -58°; C8-C9-N10-H28 65° | 0.045